Reaction thermochemistry (computed, isolated molecules, 298.15 K, machine-learned potential, ±4 kJ/mol)

reaction: heat of reaction (kJ/mol) | ΔG (kJ/mol)
- CN(C)CNS(=O)(=O)c1cccc(S(C)(=O)=O)c1 + ClCl -> CN(C)CNS(=O)(=O)c1cc(S(C)(=O)=O)ccc1Cl + Cl: -114 | -110
- CN(C)CNS(=O)(=O)c1cccc(S(C)(=O)=O)c1 + ClCl -> CN(C)CNS(=O)(=O)c1cc(Cl)cc(S(C)(=O)=O)c1 + Cl: -113 | -111
- CN(C)CNS(=O)(=O)c1cccc(S(C)(=O)=O)c1 + O[N+](=O)[O-] -> CN(C)CNS(=O)(=O)c1cc(S(C)(=O)=O)ccc1[N+](=O)[O-] + O: -93 | -86
- CN(C)CNS(=O)(=O)c1cccc(S(C)(=O)=O)c1 + O[N+](=O)[O-] -> CN(C)CNS(=O)(=O)c1cc([N+](=O)[O-])cc(S(C)(=O)=O)c1 + O: -108 | -102
- CN(C)CNS(=O)(=O)c1cccc(S(C)(=O)=O)c1 + ClCl -> CN(C)CNS(=O)(=O)c1cccc(S(=O)(=O)CCl)c1 + Cl: -94 | -90
- CN(C)CNS(=O)(=O)c1cccc(S(C)(=O)=O)c1 + ClCl -> CN(C)C(Cl)NS(=O)(=O)c1cccc(S(C)(=O)=O)c1 + Cl: -152 | -147